Bond strengths, calculated (isolated molecules, 298.15 K, some bonds left out, from a machine-learned potential, ±0.5 kcal/mol)

**CC(C)N1C=CNC=C1**

bond: radicals formed; bond dissociation enthalpy (kcal/mol)
C-C: [CH3] + C[CH]N1C=CNC=C1; 79.7
C-N: C[CH]C + C1=CNC=C[N]1; 46.4
C-H: [CH2]C(C)N1C=CNC=C1 + [H]; 101.4
C-H: C[C](C)N1C=CNC=C1 + [H]; 90.4
C-H: CC(C)N1[C]=CNC=C1 + [H]; 97.0
C-H: CC(C)N1C=[C]NC=C1 + [H]; 98.1
N-H: CC(C)N1C=C[N]C=C1 + [H]; 61.2

**CCN1C=CNC=C1**

C-C: [CH3] + [CH2]N1C=CNC=C1; 79.1
C-N: [CH2]C + C1=CNC=C[N]1; 46.9
C-H: [CH2]CN1C=CNC=C1 + [H]; 101.8
C-H: C[CH]N1C=CNC=C1 + [H]; 89.7
C-H: CCN1[C]=CNC=C1 + [H]; 97.6
C-H: CCN1C=[C]NC=C1 + [H]; 97.9
N-H: CCN1C=C[N]C=C1 + [H]; 61.0

**CON1C=CNC=C1**

C-O: [CH3] + [O]N1C=CNC=C1; 45.6
N-O: C[O] + C1=CNC=C[N]1; 22.0
C-H: [CH2]ON1C=CNC=C1 + [H]; 95.5
C-H: CON1[C]=CNC=C1 + [H]; 100.7
C-H: CON1C=[C]NC=C1 + [H]; 106.4
N-H: CON1C=C[N]C=C1 + [H]; 68.9

**CP(C)N1C=CNC=C1**

C-P: [CH3] + C[P]N1C=CNC=C1; 68.3
N-P: C[P]C + C1=CNC=C[N]1; 41.1
C-H: [CH2]P(C)N1C=CNC=C1 + [H]; 97.1
C-H: CP(C)N1[C]=CNC=C1 + [H]; 99.4
C-H: CP(C)N1C=[C]NC=C1 + [H]; 99.8
N-H: CP(C)N1C=C[N]C=C1 + [H]; 62.7

**CS(=O)N1C=CNC=C1**

C-S: [CH3] + O=[S]N1C=CNC=C1; 52.6
N-S: C[S]=O + C1=CNC=C[N]1; 18.1
C-H: CS(=O)N1[C]=CNC=C1 + [H]; 100.5
C-H: CS(=O)N1C=[C]NC=C1 + [H]; 104.3
N-H: CS(=O)N1C=C[N]C=C1 + [H]; 67.4

**CSN1C=CNC=C1**

C-S: [CH3] + [S]N1C=CNC=C1; 51.6
N-S: C[S] + C1=CNC=C[N]1; 30.3
C-H: [CH2]SN1C=CNC=C1 + [H]; 95.0
C-H: CSN1[C]=CNC=C1 + [H]; 104.6
C-H: CSN1C=[C]NC=C1 + [H]; 103.4
N-H: CSN1C=C[N]C=C1 + [H]; 66.0